Computed geometry and vibrations (gas phase, Å, at the energy minimum)

O/N=C(\CC(F)F)[C@H]1CO1, C5H7F2NO2:

Frequencies (harmonic, cm-1): 49, 54, 71, 126, 193, 210, 317, 339, 369, 451, 462, 509, 565, 579, 710, 811, 865, 904, 921, 959, 1042, 1061, 1101, 1114, 1148, 1157, 1173, 1216, 1270, 1288, 1328, 1393, 1406, 1430, 1469, 1482, 1535, 1707, 3082, 3128, 3129, 3143, 3147, 3230, 3844
Zero-point energy: 3.440 eV
Entropy at 298.15 K (vibrations below 60 cm^-1 counted as 60): 417.4 J/(mol K)
Rotational constants (GHz): 1.936, 0.862, 0.687

17
O/N=C(\CC(F)F)[C@H]1CO1 C5H7F2NO2
N 1.0247 0.8979 0.7401
H -1.9941 0.4598 0.0776
O 2.1815 0.1298 0.9370
H 0.8203 -2.0919 1.3423
H 1.4104 -1.1951 -0.9174
O -1.2124 1.4941 -1.5982
H -0.2250 2.9716 -0.4251
C 0.1767 0.2758 0.0143
H 2.7257 0.7137 1.4699
C -1.1032 0.9726 -0.2680
C 0.1530 -2.1598 0.4869
H -0.3020 -1.2682 -1.3793
C 0.3892 -1.0962 -0.5559
F 0.2924 -3.3877 -0.0722
C -1.1454 2.4100 -0.4966
H -2.0629 2.9478 -0.3006
F -1.1289 -2.0741 0.9451

O/N=C(/CC1CC1)C(F)F, C6H9F2NO:

Frequencies (harmonic, cm-1): 45, 51, 64, 116, 203, 263, 276, 296, 364, 398, 432, 482, 569, 629, 676, 780, 815, 837, 874, 908, 955, 993, 1009, 1052, 1078, 1103, 1136, 1140, 1151, 1203, 1228, 1260, 1301, 1336, 1381, 1403, 1416, 1431, 1474, 1481, 1521, 1711, 3054, 3108, 3143, 3148, 3150, 3178, 3230, 3243, 3848
Zero-point energy: 4.088 eV
Entropy at 298.15 K (vibrations below 60 cm^-1 counted as 60): 421.1 J/(mol K)
Rotational constants (GHz): 1.804, 0.939, 0.777

19
O/N=C(/CC1CC1)C(F)F C6H9F2NO
H 0.7557 -1.3066 0.9052
C -0.9679 -0.2864 -1.9423
C 1.0159 0.7301 0.2950
C 0.4180 1.3334 1.5301
H -3.2768 -2.1275 0.0276
H 1.4686 -1.1156 -0.6994
N -1.5105 -1.5496 0.0719
H 2.2773 0.2284 2.0465
H 0.0911 2.3605 1.4889
H 2.5671 1.8960 1.3773
C -0.6439 -0.8975 -0.6031
H -0.1869 0.6859 2.1484
C 1.8963 1.0555 1.4655
O -2.7536 -1.5956 -0.5754
F 0.1722 -0.1835 -2.6752
H -1.6937 -0.8598 -2.5095
H 1.0991 1.3786 -0.5657
F -1.4481 0.9727 -1.7738
C 0.7201 -0.7191 -0.0121

O/N=C(/CC1CCC1)[C@H]1CO1, C8H13NO2:

Frequencies (harmonic, cm-1): 48, 59, 63, 96, 155, 227, 231, 286, 310, 344, 402, 424, 479, 596, 624, 692, 761, 776, 800, 867, 890, 912, 921, 938, 958, 973, 988, 1005, 1066, 1097, 1121, 1138, 1159, 1176, 1201, 1216, 1257, 1264, 1268, 1273, 1276, 1298, 1303, 1337, 1385, 1404, 1419, 1474, 1484, 1491, 1518, 1528, 1706, 3041, 3052, 3056, 3068, 3074, 3100, 3112, 3114, 3116, 3133, 3183, 3211, 3849
Zero-point energy: 5.567 eV
Entropy at 298.15 K (vibrations below 60 cm^-1 counted as 60): 439.7 J/(mol K)
Rotational constants (GHz): 1.709, 0.711, 0.567

24
O/N=C(/CC1CCC1)[C@H]1CO1 C8H13NO2
C 0.5073 1.1075 -1.6086
O 0.4708 -2.2871 1.0309
H -2.1212 0.9274 -1.9220
C -0.1991 0.8900 -2.9649
H -1.8255 -0.6668 -2.6470
C 0.8949 -1.1257 1.7507
C 0.1432 -2.1962 2.4141
C -0.8991 0.1376 0.3909
N 0.5596 1.2764 1.8759
H -1.5902 -0.6777 0.6176
H 0.3432 0.1750 -3.5815
H 1.5878 0.9894 -1.5640
H 0.6695 -2.8848 3.0613
H 0.1256 -0.9843 -1.1345
C -0.3732 -0.0208 -1.0264
H -1.4378 1.0814 0.4798
C -1.3525 0.2047 -2.1997
H 1.9593 -1.0645 1.9285
H 1.7984 2.0479 3.0318
H -0.9086 -2.0450 2.6238
H -0.4357 1.7671 -3.5620
O 1.6324 1.1371 2.7815
H 0.2371 2.0675 -1.1669
C 0.2140 0.1443 1.3909

O/N=C(\CC1CCC1)[C@H]1CO1, C8H13NO2:

Frequencies (harmonic, cm-1): 39, 77, 92, 114, 179, 196, 221, 315, 340, 379, 413, 439, 452, 576, 609, 681, 777, 796, 825, 850, 893, 907, 920, 936, 964, 980, 990, 1004, 1066, 1103, 1122, 1144, 1159, 1175, 1195, 1215, 1259, 1261, 1265, 1271, 1276, 1288, 1319, 1347, 1369, 1398, 1461, 1482, 1488, 1492, 1518, 1532, 1696, 3047, 3047, 3051, 3070, 3078, 3099, 3113, 3116, 3123, 3134, 3166, 3220, 3844
Zero-point energy: 5.578 eV
Entropy at 298.15 K (vibrations below 60 cm^-1 counted as 60): 431.8 J/(mol K)
Rotational constants (GHz): 1.441, 0.801, 0.583

24
O/N=C(\CC1CCC1)[C@H]1CO1 C8H13NO2
H 2.4032 -2.8410 -0.8087
C -0.6012 -1.5621 0.4724
H 0.4824 2.4360 1.1980
O -2.7600 -1.0501 0.5342
H 0.0975 -3.5212 -0.1198
H 1.1349 3.3790 -1.0288
H 0.5236 0.6993 -2.0749
H -1.1687 2.9170 0.7499
C 1.8167 -2.1560 -0.2106
C -0.4664 0.9086 -0.0341
H 1.6141 0.9640 -0.6954
H 2.0598 -1.1069 -0.3094
H -0.9721 -0.0000 1.8320
C -0.2856 2.3707 0.4256
C -0.2919 -0.1945 1.0009
H -1.4348 0.8025 -0.5228
H -0.4717 2.9794 -1.6656
H -3.5704 -1.5363 0.3683
C 0.4651 -2.5508 0.1885
C 0.3067 2.6777 -0.9668
H 0.7247 -0.1856 1.3971
N -1.7798 -2.0115 0.2478
C 0.6225 1.1724 -1.0999
O 1.5515 -2.5905 1.1220

O/N=C(\CC1CCC1)c1ccc(Cl)cc1, C12H14ClNO:

Frequencies (harmonic, cm-1): 12, 43, 49, 71, 113, 134, 164, 215, 263, 287, 323, 332, 377, 412, 414, 427, 479, 501, 521, 582, 641, 669, 705, 730, 771, 793, 802, 838, 853, 894, 914, 939, 957, 965, 971, 986, 993, 1033, 1061, 1070, 1121, 1126, 1130, 1146, 1201, 1202, 1217, 1259, 1262, 1270, 1275, 1297, 1304, 1313, 1326, 1340, 1393, 1416, 1428, 1484, 1491, 1500, 1519, 1535, 1609, 1643, 1678, 3050, 3054, 3055, 3064, 3069, 3113, 3120, 3128, 3135, 3203, 3207, 3218, 3222, 3842
Zero-point energy: 6.464 eV
Entropy at 298.15 K (vibrations below 60 cm^-1 counted as 60): 499.2 J/(mol K)
Rotational constants (GHz): 0.990, 0.251, 0.218

29
O/N=C(\CC1CCC1)c1ccc(Cl)cc1 C12H14ClNO
C 0.6927 0.5843 -0.9314
C -3.0634 1.0558 -1.0054
N 1.6833 1.3977 -1.0108
H -0.4647 -1.1760 0.8623
H 0.0582 -3.6084 0.8413
C -0.7755 2.5955 -0.6544
H 1.2682 -0.1580 2.3124
H 0.5747 -2.4631 3.0096
H -1.7456 -0.6020 -1.2140
C 1.5360 -1.0063 1.6865
C 0.5577 -1.4121 0.5603
H 0.1378 -1.3774 -1.5529
C -2.0215 3.1978 -0.6133
H 1.6994 -3.2466 0.2681
C -1.8060 0.4628 -1.0457
H 0.1150 3.1884 -0.5117
C 0.8734 -2.8890 0.8840
H -3.9574 0.4650 -1.1376
Cl -4.7205 3.1679 -0.7352
H 3.5307 1.4752 -1.1168
H 2.2566 -2.9129 2.6773
H -2.1174 4.2589 -0.4383
H 1.8356 -1.1902 -1.1452
C -0.6453 1.2191 -0.8784
H 2.5366 -0.8515 1.2829
O 2.9207 0.7404 -1.0235
C -3.1611 2.4206 -0.7912
C 1.3733 -2.4272 2.2704
C 0.8282 -0.9087 -0.8491

O/N=C(\C[C@H]1CO1)C1CC1, C7H11NO2:

Frequencies (harmonic, cm-1): 52, 64, 85, 129, 202, 214, 297, 346, 391, 403, 432, 500, 580, 695, 766, 798, 823, 838, 861, 906, 928, 940, 960, 997, 1053, 1070, 1083, 1096, 1112, 1137, 1165, 1171, 1202, 1208, 1231, 1258, 1299, 1357, 1380, 1438, 1458, 1471, 1484, 1514, 1537, 1701, 3054, 3112, 3121, 3134, 3145, 3160, 3180, 3220, 3237, 3257, 3847
Zero-point energy: 4.780 eV
Entropy at 298.15 K (vibrations below 60 cm^-1 counted as 60): 415.5 J/(mol K)
Rotational constants (GHz): 1.938, 1.019, 0.811

21
O/N=C(\C[C@H]1CO1)C1CC1 C7H11NO2
C -1.4613 -1.5581 1.5502
H -1.4074 -2.6268 1.6871
N 0.0509 0.8662 1.3429
C 1.4108 0.5538 -1.6503
H 2.4032 0.2216 0.2821
H -3.0002 -1.7360 -0.0535
C -0.2358 0.3047 0.2294
O 1.8254 -0.8054 -1.4919
H -2.8829 -0.0818 0.7117
C 2.5410 0.2235 -0.7905
H 1.6290 0.9604 -2.6319
H -0.0323 1.9943 -1.0582
H -0.5348 -1.7133 -0.4561
H 0.7848 2.4235 2.0491
O 0.6600 2.1241 1.1464
C -2.4098 -1.0319 0.5120
C -0.9155 -1.0091 0.2703
C 0.0455 0.9093 -1.1165
H -1.3117 -0.9648 2.4375
H 3.5470 0.3976 -1.1493
H -0.7059 0.5482 -1.8205